Distorted molecules, calculated positions (Å) and forces (eV/Å, ±0.009). Atoms in the order of the SMILES, hydrogens last

**O=CCC(=O)C(=O)CC=O**

Energy above the relaxed shape: 0.238 eV

{"atoms": ["O", "C", "C", "C", "O", "C", "O", "C", "C", "O", "H", "H", "H", "H", "H", "H"],
 "positions": [[-0.949, 1.481, -2.242], [-1.778, 1.541, -1.409], [-1.879, 0.533, -0.293], [-0.662, -0.315, -0.272], [-0.618, -1.487, -0.57], [0.668, 0.313, 0.245], [0.593, 1.48, 0.597], [1.886, -0.506, 0.289], [1.751, -1.556, 1.388], [0.888, -1.507, 2.192], [-2.593, 2.328, -1.418], [-1.986, 1.067, 0.681], [-2.719, -0.121, -0.456], [1.991, -1.042, -0.689], [2.743, 0.104, 0.43], [2.538, -2.301, 1.438]],
 "forces": [[1.711, 0.075, -1.782], [-2.405, 0.533, 1.562], [0.177, 0.669, 0.832], [1.791, -1.057, 0.552], [-0.467, 0.038, -0.251], [-1.956, 2.054, -0.085], [0.504, -0.679, -0.061], [-0.364, -1.803, -1.107], [1.324, 0.846, -1.253], [-1.574, -0.129, 1.436], [0.64, -0.472, -0.011], [-0.018, -0.364, -0.692], [-0.48, -0.099, -0.048], [-0.008, 0.336, 0.733], [0.765, 0.528, 0.283], [0.36, -0.474, -0.11]]}

**F/C=C(\[SiH3])C1CC1**

Energy above the relaxed shape: 3.253 eV

{"atoms": ["F", "C", "C", "Si", "C", "C", "C", "H", "H", "H", "H", "H", "H", "H", "H", "H"],
 "positions": [[-2.833, 0.553, -0.225], [-1.923, -0.296, -0.423], [-0.743, -0.042, 0.393], [-0.612, 1.536, 1.676], [0.473, -0.723, 0.09], [0.863, -1.42, -1.15], [1.64, -0.194, -0.743], [-1.907, -1.008, -1.131], [0.244, 0.91, 2.707], [-1.866, 1.97, 1.861], [0.177, 2.561, 0.976], [0.88, -1.277, 0.956], [0.227, -1.207, -2.244], [1.265, -2.221, -1.351], [2.795, -0.294, -0.325], [1.455, 0.767, -1.181]],
 "forces": [[-4.202, 1.816, -0.34], [8.007, 1.966, 5.654], [-4.17, 1.486, -2.008], [3.024, -3.369, -2.755], [2.481, -2.303, 1.524], [-5.589, 9.219, -3.719], [2.589, -0.126, 1.687], [-0.863, -2.193, -2.528], [-0.358, 0.387, 0.405], [-2.927, 1.088, 1.087], [0.055, 0.145, 0.073], [-0.221, 0.267, -0.268], [1.314, -0.269, 3.352], [4.186, -8.248, -0.617], [-3.295, 0.1, -0.981], [-0.034, 0.034, -0.566]]}

**Cc1ccc(CC(=O)[C@H](O)[SiH3])cc1**

Energy above the relaxed shape: 6.355 eV

{"atoms": ["C", "C", "C", "C", "C", "C", "C", "O", "C", "O", "Si", "C", "C", "H", "H", "H", "H", "H", "H", "H", "H", "H", "H", "H", "H", "H", "H"],
 "positions": [[-0.347, -3.876, 1.178], [-0.552, -2.334, 0.787], [-0.482, -2.206, -0.551], [-0.612, -0.947, -1.033], [-1.145, 0.217, -0.317], [-1.133, 1.563, -0.698], [-0.01, 1.84, -1.521], [0.085, 1.643, -2.565], [1.013, 2.795, -0.886], [1.994, 3.06, -1.829], [2.003, 1.842, 0.454], [-1.116, -0.188, 1.2], [-0.882, -1.477, 1.563], [-0.466, -3.935, 2.44], [-1.134, -4.694, 0.885], [0.61, -4.383, 1.133], [-0.226, -2.978, -1.306], [-0.662, -0.649, -2.007], [-1.946, 1.386, -1.379], [-1.273, 2.165, 0.096], [0.633, 3.641, -0.455], [1.629, 2.648, -2.642], [3.134, 2.657, 0.787], [2.451, 0.544, 0.089], [1.064, 1.685, 1.774], [-1.334, 0.659, 1.874], [-1.054, -1.714, 2.613]],
 "forces": [[-2.112, -0.62, 4.896], [3.442, -14.438, -6.703], [1.047, 0.774, -3.143], [-2.791, 3.862, 0.659], [3.715, -8.267, 7.939], [-2.32, -1.891, -2.455], [0.159, 7.181, 16.072], [1.682, -4.709, -18.394], [1.982, -3.699, 0.4], [0.264, 0.288, -1.32], [-2.094, 0.668, 2.077], [-1.192, 4.275, -4.473], [-3.524, 8.312, 9.719], [0.099, 0.285, -3.105], [1.156, 2.062, -0.075], [0.468, 0.635, -0.875], [-0.172, 0.3, 1.121], [0.724, -0.498, -3.204], [-1.146, 1.882, -0.64], [-0.719, 2.26, 2.291], [-1.445, 2.166, 0.896], [0.471, 0.337, 0.177], [0.612, 0.467, 0.201], [0.181, -0.945, -0.549], [1.14, 0.189, -1.468], [0.03, -0.903, -0.004], [0.343, 0.029, -0.041]]}

**O=C(O)C/C=N\COc1ccccc1**

Energy above the relaxed shape: 0.273 eV

{"atoms": ["O", "C", "O", "C", "C", "N", "C", "O", "C", "C", "C", "C", "C", "C", "H", "H", "H", "H", "H", "H", "H", "H", "H", "H", "H"],
 "positions": [[3.979, -0.869, 0.517], [3.289, 0.108, 0.207], [3.613, 1.387, 0.449], [1.874, 0.013, -0.383], [1.603, -1.389, -0.905], [0.666, -1.785, -1.645], [-0.34, -0.926, -2.172], [-0.599, 0.341, -1.528], [-1.279, 0.345, -0.367], [-1.609, -0.812, 0.324], [-2.294, -0.729, 1.525], [-2.614, 0.534, 2.027], [-2.26, 1.675, 1.349], [-1.61, 1.599, 0.117], [4.532, 1.348, 0.834], [1.211, 0.292, 0.403], [1.825, 0.79, -1.136], [2.319, -2.142, -0.586], [-0.065, -0.647, -3.176], [-1.295, -1.479, -2.225], [-1.33, -1.788, -0.021], [-2.505, -1.592, 2.102], [-3.175, 0.6, 2.997], [-2.55, 2.678, 1.723], [-1.341, 2.456, -0.464]],
 "forces": [[-0.928, 2.247, -0.675], [-0.145, -2.229, 0.714], [1.672, -0.423, 0.406], [1.797, -0.328, -0.464], [0.501, 0.51, 0.583], [-0.439, -0.284, -0.335], [-1.013, 0.45, 0.28], [0.651, -0.464, -1.003], [-0.069, -0.257, -0.036], [-0.145, -0.372, 0.33], [0.286, 1.407, -0.13], [-0.96, -0.683, 1.711], [-0.259, 1.56, -0.536], [-0.208, -0.321, 0.784], [-1.241, 0.167, -0.435], [-0.692, 0.191, 0.641], [-0.331, -0.035, -0.23], [0.014, 0.106, -0.001], [0.159, 0.03, -0.361], [0.421, 0.133, 0.112], [0.188, -0.198, -0.307], [-0.259, -0.702, 0.245], [0.686, 0.018, -1.064], [0.266, -0.867, -0.144], [0.046, 0.342, -0.083]]}